**Reaction thermochemistry, calculated (isolated molecules, 298.15 K, from a machine-learned potential, ±0.8 kcal/mol)**

reaction: type | ΔH (kcal/mol) | ΔG (kcal/mol)
- NCOc1nsc2c1CCC(N)(Cl)C2 + chlorine (ClCl) -> NCOc1nsc2c1C(Cl)CC(N)(Cl)C2 + hydrogen chloride (Cl): chlorination of a saturated carbon | -27.6 | -27.1
- NCOc1nsc2c1CCC(N)(Cl)C2 -> NCOc1nsc2c1CCC(N)=C2 + hydrogen chloride (Cl): loss of hydrogen chloride | 12.7 | 1.3
- O=C(Cc1ccco1)CC(F)(F)F + nitric acid (O[N+](=O)[O-]) -> O=C(Cc1occc1[N+](=O)[O-])CC(F)(F)F + water (O): nitration of the aromatic ring with nitric acid | -28.5 | -26.6
- O=C(Cc1ccco1)CC(F)(F)F + chlorine (ClCl) -> O=C(Cc1occc1Cl)CC(F)(F)F + hydrogen chloride (Cl): chlorination of the aromatic ring | -26.2 | -25.4
- COC(=O)c1nc(C(=O)O)c[nH]1 + chlorine (ClCl) -> O=C(O)c1c[nH]c(C(=O)OCCl)n1 + hydrogen chloride (Cl): chlorination of a saturated carbon | -25.7 | -25.0
- COC(=O)c1nc(C(=O)O)c[nH]1 + methane (C) -> COC(=O)c1nc(C)c[nH]1 + formic acid (O=CO): exchange of groups with methane | 8.9 | 6.4
- N#Cc1ccccc1[N+](=O)[O-] + nitric acid (O[N+](=O)[O-]) -> N#Cc1c([N+](=O)[O-])cccc1[N+](=O)[O-] + water (O): nitration of the aromatic ring with nitric acid | -19.6 | -18.4
- N#Cc1ccccc1[N+](=O)[O-] + nitric acid (O[N+](=O)[O-]) -> N#Cc1cc([N+](=O)[O-])ccc1[N+](=O)[O-] + water (O): nitration of the aromatic ring with nitric acid | -25.2 | -23.9
- C[Si](C)(C)C(Cl)CO + methane (C) -> ethanol (CCO) + C[Si](C)(C)CCl: exchange of groups with methane | 5.5 | 2.6
- C[Si](C)(C)C(Cl)CO -> C[Si](C)(C)C=CO + hydrogen chloride (Cl): loss of hydrogen chloride | 8.7 | -2.3
- O=C(Nc1ccccc1)Nc1ncn[nH]1 + water (O) -> aniline (Nc1ccccc1) + O=C(O)Nc1ncn[nH]1: hydrolysis of the C(=O)-N bond | 1.2 | -0.3
- O=C(Nc1ccccc1)Nc1ncn[nH]1 + nitric acid (O[N+](=O)[O-]) -> O=C(Nc1cccc([N+](=O)[O-])c1)Nc1ncn[nH]1 + water (O): nitration of the aromatic ring with nitric acid | -29.8 | -28.2
- C=Cc1cc(SC)ccc1Cc1ccccc1 + chlorine (ClCl) -> C=Cc1cc(SC)ccc1C(Cl)c1ccccc1 + hydrogen chloride (Cl): chlorination of a saturated carbon | -27.8 | -27.1
- C=Cc1cc(SC)ccc1Cc1ccccc1 + hydrogen bromide (Br) -> CSc1ccc(Cc2ccccc2)c(C(C)Br)c1: addition of hydrogen bromide to the C=C bond | -16.8 | -6.0
- BrCCc1cccc(-c2ccccc2)c1 -> C=Cc1cccc(-c2ccccc2)c1 + hydrogen bromide (Br): loss of hydrogen bromide | 15.2 | 4.4
- BrCCc1cccc(-c2ccccc2)c1 + nitric acid (O[N+](=O)[O-]) -> O=[N+]([O-])c1c(CCBr)cccc1-c1ccccc1 + water (O): nitration of the aromatic ring with nitric acid | -25.9 | -23.9